# Computed binding of pairs of molecules (gas phase, best geometry found, against the relaxed molecules far apart, ±0.1 kcal/mol)

| pair | interaction energy (kcal/mol) |
| --- | --- |
| CN(C)/C=C/S with N (ammonia) | -3.7 |
| CB(C)CC=O with S (hydrogen sulfide) | -4.4 |
| O=C(F)CCF with N (ammonia) | -5.0 |
| O[C@@H]([SiH3])S with CSC (dimethyl sulfide) | -6.6 |
| Cl (hydrogen chloride) with CC(C)=O (acetone) | -7.1 |
| FCCOCF with F (hydrogen fluoride) | -7.3 |
| OCCC(F)F with O=c1cc[nH]c(=O)[nH]1 (uracil) | -11.0 |
| OC1CCC1 with O=c1cc[nH]c(=O)[nH]1 (uracil) | -11.4 |